Isomers of C9H12FNOS2 (computed, gas phase, 298.15 K, ±1 kJ/mol)

isomer: ΔH relative to the lowest isomer listed (kJ/mol)
C[C@H](O)C[C@@H]1c2ncsc2S[C@]1(C)F: 0.0
C[C@H](O)C[C@H]1c2ncsc2S[C@@]1(C)F: 2.5
C[C@H](O)C[C@H]1c2ncsc2S[C@]1(C)F: 6.1
C[C@H](O)C[C@@H]1c2ncsc2S[C@@]1(C)F: 7.2